Conformers (computed, gas phase, atoms numbered as in the SMILES, hydrogens last, ±0.4 kJ/mol):

NC[C@H]1C[C@@H]1[C@@H](O)c1ccnnc1NN:

| conformer | shape | energy above the lowest (kJ/mol) |
| --- | --- | --- |
| 1 | H16-N1-C2-C3 55°; N1-C2-C3-C4 -149°; C4-C5-C6-O7 86°; C5-C6-O7-H25 -46°; C5-C6-C8-C9 106°; hydrogen bond N14-H···O7 2.10 Å | 0.00 |
| 2 | H16-N1-C2-C3 -179°; N1-C2-C3-C4 81°; C4-C5-C6-O7 82°; C5-C6-O7-H25 -44°; C5-C6-C8-C9 106°; hydrogen bond N14-H···O7 2.08 Å | 4.83 |
| 3 | H16-N1-C2-C3 55°; N1-C2-C3-C4 -158°; C4-C5-C6-O7 73°; C5-C6-O7-H25 63°; C5-C6-C8-C9 -5°; hydrogen bond N14-H···O7 2.13 Å | 7.05 |
| 4 | H16-N1-C2-C3 64°; N1-C2-C3-C4 83°; C4-C5-C6-O7 -139°; C5-C6-O7-H25 -166°; C5-C6-C8-C9 -100° | 9.36 |
| 5 | H16-N1-C2-C3 177°; N1-C2-C3-C4 80°; C4-C5-C6-O7 91°; C5-C6-O7-H25 -174°; C5-C6-C8-C9 -20° | 14.35 |

NC[C@H]1C[C@H]1S(=O)(=O)c1ccnnc1:

| conformer | shape | energy above the lowest (kJ/mol) |
| --- | --- | --- |
| 1 | H15-N1-C2-C3 -173°; N1-C2-C3-C4 -153°; C4-C5-S6-O7 150°; C5-S6-C9-C10 93° | 0.00 |
| 2 | H15-N1-C2-C3 -57°; N1-C2-C3-C4 -151°; C4-C5-S6-O7 17°; C5-S6-C9-C10 -104° | 2.36 |
| 3 | H15-N1-C2-C3 -66°; N1-C2-C3-C4 -165°; C4-C5-S6-O7 26°; C5-S6-C9-C10 -111° | 4.72 |
| 4 | H15-N1-C2-C3 59°; N1-C2-C3-C4 84°; C4-C5-S6-O7 28°; C5-S6-C9-C10 -105° | 5.91 |